Computed geometry and vibrations (isolated molecules, Å, at the energy minimum):

CC(=O)N1CCC(C(C)C)CC1, C10H19NO:

31
C10H19NO
C -3.326 -1.733 -1.340
C -2.451 -1.958 -0.127
O -2.319 -3.077 0.348
N -1.840 -0.866 0.414
C -0.896 -1.039 1.504
C 0.530 -0.804 1.021
C 0.692 0.563 0.353
C 2.109 0.777 -0.198
C 3.171 0.618 0.887
C 2.265 2.147 -0.853
C -0.376 0.731 -0.731
C -1.776 0.445 -0.199
H -4.111 -1.005 -1.140
H -2.741 -1.375 -2.188
H -3.774 -2.686 -1.595
H -1.145 -0.318 2.288
H -1.023 -2.043 1.897
H 0.794 -1.591 0.308
H 1.203 -0.896 1.873
H 0.516 1.334 1.117
H 2.281 0.010 -0.962
H 4.159 0.843 0.487
H 2.980 1.310 1.709
H 3.202 -0.390 1.294
H 1.629 2.267 -1.728
H 2.018 2.939 -0.143
H 3.296 2.300 -1.174
H -0.358 1.743 -1.135
H -0.162 0.043 -1.556
H -2.034 1.190 0.561
H -2.514 0.523 -0.991

Vibrational wavenumbers, cm⁻¹: 20, 47, 93, 121, 165, 177, 194, 230, 252, 308, 336, 344, 404, 413, 427, 457, 476, 493, 558, 596, 606, 731, 813, 820, 874, 928, 935, 962, 975, 978, 995, 1007, 1038, 1054, 1074, 1104, 1112, 1163, 1190, 1197, 1203, 1240, 1259, 1291, 1306, 1320, 1334, 1356, 1374, 1379, 1383, 1394, 1400, 1406, 1414, 1423, 1475, 1480, 1488, 1493, 1494, 1495, 1500, 1506, 1511, 1518, 1526, 1719, 2970, 3005, 3010, 3017, 3021, 3028, 3030, 3032, 3050, 3090, 3094, 3099, 3104, 3122, 3124, 3127, 3145, 3148, 3172
Zero-point energy: 176.9 kcal/mol
Entropy at 298.15 K (vibrations below 60 cm^-1 counted as 60): 465.4 J/(mol K)
Rotational constants (GHz): 1.974, 0.492, 0.434

CC(=O)N1CCC(C=O)CC1, C8H13NO2:

24
C8H13NO2
C -0.087 2.641 -1.610
C 0.588 1.291 -1.689
O 0.897 0.805 -2.766
N 0.856 0.655 -0.508
C 0.301 1.035 0.778
C -0.825 0.090 1.182
C -0.339 -1.352 1.154
C -1.430 -2.335 1.484
O -2.569 -2.034 1.745
C 0.287 -1.700 -0.201
C 1.382 -0.699 -0.546
H 0.468 3.332 -0.978
H -0.139 3.035 -2.619
H -1.097 2.552 -1.210
H 1.104 0.990 1.521
H -0.048 2.062 0.743
H -1.198 0.345 2.174
H -1.661 0.199 0.488
H 0.438 -1.491 1.919
H -1.123 -3.398 1.461
H -0.479 -1.665 -0.980
H 0.698 -2.712 -0.185
H 1.782 -0.873 -1.540
H 2.194 -0.772 0.183

Vibrational wavenumbers, cm⁻¹: 26, 80, 94, 162, 167, 195, 230, 330, 341, 368, 428, 446, 474, 537, 595, 603, 701, 725, 786, 825, 922, 937, 966, 978, 1007, 1008, 1056, 1068, 1080, 1146, 1156, 1189, 1232, 1258, 1295, 1303, 1319, 1332, 1370, 1378, 1395, 1404, 1409, 1425, 1473, 1481, 1485, 1493, 1496, 1499, 1517, 1723, 1778, 2912, 2984, 3018, 3024, 3035, 3049, 3051, 3087, 3101, 3123, 3150, 3152, 3173
Zero-point energy: 129.5 kcal/mol
Entropy at 298.15 K (vibrations below 60 cm^-1 counted as 60): 427.2 J/(mol K)
Rotational constants (GHz): 2.188, 0.657, 0.594